**Calculated bond strengths (isolated molecules, 298.15 K, ±0.02 eV)**

**COC(=O)C=CO**

bond	radicals formed	bond dissociation enthalpy (eV)
C-O	methyl radical, [CH3] + [O]C(=O)C=CO	3.956
O-H	COC(=O)C=C[O] + hydrogen atom, [H]	4.090
C-H	[CH2]OC(=O)C=CO + hydrogen atom, [H]	4.309
C-O	methoxy radical, C[O] + O=[C]C=CO	4.469
C-H	COC(=O)C=[C]O + hydrogen atom, [H]	4.786
C-C	CO[C]=O + [CH]=CO	5.024
C-H	COC(=O)[C]=CO + hydrogen atom, [H]	5.097
C-O	[CH]=CC(=O)OC + hydroxyl radical, [OH]	5.194

**N#Cc1ccc(-c2ccc(C(F)F)s2)cc1**

bond	radicals formed	bond dissociation enthalpy (eV)
C-H	N#Cc1ccc(-c2ccc([C](F)F)s2)cc1 + hydrogen atom, [H]	3.921
C-F	N#Cc1ccc(-c2ccc([CH]F)s2)cc1 + fluorine atom, [F]	4.505
C-C	N#Cc1ccc(-c2cc[c]s2)cc1 + F[CH]F	4.748
C-H	N#Cc1c[c]c(-c2ccc(C(F)F)s2)cc1 + hydrogen atom, [H]	4.911
C-H	N#Cc1[c]cc(-c2ccc(C(F)F)s2)cc1 + hydrogen atom, [H]	4.971
C-H	N#Cc1ccc(-c2[c]cc(C(F)F)s2)cc1 + hydrogen atom, [H]	5.014
C-H	N#Cc1ccc(-c2c[c]c(C(F)F)s2)cc1 + hydrogen atom, [H]	5.037
C-C	N#Cc1cc[c]cc1 + FC(F)c1cc[c]s1	5.356
C-C	[C]#N + FC(F)c1ccc(-c2cc[c]cc2)s1	5.797

**CC(=O)c1cnc(C2CC2)cn1**

bond	radicals formed	bond dissociation enthalpy (eV)
C-C	methyl radical, [CH3] + O=[C]c1cnc(C2CC2)cn1	3.829
C-C	acetyl radical, C[C]=O + [c]1cnc(C2CC2)cn1	4.091
C-H	[CH2]C(=O)c1cnc(C2CC2)cn1 + hydrogen atom, [H]	4.147
C-H	CC(=O)c1cnc([C]2CC2)cn1 + hydrogen atom, [H]	4.340
C-H	CC(=O)c1cnc(C2CC2)[c]n1 + hydrogen atom, [H]	4.652
C-H	CC(=O)c1[c]nc(C2CC2)cn1 + hydrogen atom, [H]	4.716
C-H	CC(=O)c1cnc(C2[CH]C2)cn1 + hydrogen atom, [H]	4.797
C-C	CC(=O)c1cn[c]cn1 + [CH]1CC1	4.873